Acidities, computed (gas phase, 298.15 K, ±2 kJ/mol)

**CC(=O)c1csc(Cc2ccccc2)n1**

{"ion_formed": "[CH2-]C(=O)c1csc(Cc2ccccc2)n1", "atom": "C", "deprotonation_enthalpy_kj_per_mol": 1511}

**CC(=O)c1csc(Cl)n1**

{"ion_formed": "[CH2-]C(=O)c1csc(Cl)n1", "atom": "C", "deprotonation_enthalpy_kj_per_mol": 1494}

**CC(=O)c1csc(F)n1**

{"ion_formed": "[CH2-]C(=O)c1csc(F)n1", "atom": "C", "deprotonation_enthalpy_kj_per_mol": 1496}

**CC(=O)c1csc(N(C)C)n1**

{"ion_formed": "[CH2-]C(=O)c1csc(N(C)C)n1", "atom": "C", "deprotonation_enthalpy_kj_per_mol": 1526}

**CC(=O)c1csc(N)n1**

{"ion_formed": "CC(=O)c1csc([NH-])n1", "atom": "N", "deprotonation_enthalpy_kj_per_mol": 1447}
{"ion_formed": "[CH2-]C(=O)c1csc(N)n1", "atom": "C", "deprotonation_enthalpy_kj_per_mol": 1522}

**CC(=O)c1csc(O)n1**

{"ion_formed": "CC(=O)c1csc([O-])n1", "atom": "O", "deprotonation_enthalpy_kj_per_mol": 1356}
{"ion_formed": "[CH2-]C(=O)c1csc(O)n1", "atom": "C", "deprotonation_enthalpy_kj_per_mol": 1509}

**CC(=O)c1csc([N+](=O)[O-])n1**

{"ion_formed": "[CH2-]C(=O)c1csc([N+](=O)[O-])n1", "atom": "C", "deprotonation_enthalpy_kj_per_mol": 1466}

**CC(=O)c1cscn1**

{"ion_formed": "[CH2-]C(=O)c1cscn1", "atom": "C", "deprotonation_enthalpy_kj_per_mol": 1512}

**CC(=O)c1nc(Br)cs1**

{"ion_formed": "[CH2-]C(=O)c1nc(Br)cs1", "atom": "C", "deprotonation_enthalpy_kj_per_mol": 1466}

**CC(=O)c1nc(C(C)(C)C)cs1**

{"ion_formed": "[CH2-]C(=O)c1nc(C(C)(C)C)cs1", "atom": "C", "deprotonation_enthalpy_kj_per_mol": 1492}

**CC(=O)c1nc(C(F)(F)F)cs1**

{"ion_formed": "[CH2-]C(=O)c1nc(C(F)(F)F)cs1", "atom": "C", "deprotonation_enthalpy_kj_per_mol": 1457}

**CC(=O)c1nc(C(N)=O)cs1**

{"ion_formed": "[CH2-]C(=O)c1nc(C(N)=O)cs1", "atom": "C", "deprotonation_enthalpy_kj_per_mol": 1461}
{"ion_formed": "CC(=O)c1nc(C([NH-])=O)cs1", "atom": "N", "deprotonation_enthalpy_kj_per_mol": 1479}